Effects of one substituent, computed (isolated molecules, 298.15 K, ±2 kJ/mol)

**Bond dissociation enthalpy**

{"substituent": "2-oxopropyl", "molecule": "C=CCCC(=O)OC(C=C)CC(C)=O", "product": "[CH2]CC=C + C=CC(CC(C)=O)O[C]=O", "bond_dissociation_enthalpy_kj_per_mol": 390}
{"substituent": "ethyl", "molecule": "C=CCCC(=O)OC(C=C)CC", "product": "[CH2]CC=C + C=CC(CC)O[C]=O", "bond_dissociation_enthalpy_kj_per_mol": 388}
{"substituent": "carbamoyl", "molecule": "C=CCCC(=O)OC(C=C)C(N)=O", "product": "[CH2]CC=C + C=CC(O[C]=O)C(N)=O", "bond_dissociation_enthalpy_kj_per_mol": 396}
{"substituent": "cyanomethyl", "molecule": "C=CCCC(=O)OC(C=C)CC#N", "product": "[CH2]CC=C + C=CC(CC#N)O[C]=O", "bond_dissociation_enthalpy_kj_per_mol": 401}
{"substituent": "2-furyl", "molecule": "C=CCCC(=O)OC(C=C)c1ccco1", "product": "[CH2]CC=C + C=CC(O[C]=O)c1ccco1", "bond_dissociation_enthalpy_kj_per_mol": 391}
{"substituent": "H", "molecule": "C=CCCC(=O)OCC=C", "product": "[CH2]CC=C + C=CCO[C]=O", "bond_dissociation_enthalpy_kj_per_mol": 393}
{"substituent": "chloromethyl", "molecule": "C=CCCC(=O)OC(C=C)CCl", "product": "[CH2]CC=C + C=CC(CCl)O[C]=O", "bond_dissociation_enthalpy_kj_per_mol": 395}
{"substituent": "4-aminophenyl", "molecule": "C=CCCC(=O)OC(C=C)c1ccc(N)cc1", "product": "[CH2]CC=C + C=CC(O[C]=O)c1ccc(N)cc1", "bond_dissociation_enthalpy_kj_per_mol": 394}

**Deprotonation enthalpy**

{"substituent": "acetyl", "molecule": "CC(=O)C1CC(=O)N(N(C)C)C1", "product": "CC(=O)[C-]1CC(=O)N(N(C)C)C1", "deprotonation_enthalpy_kj_per_mol": 1491}
{"substituent": "formyl", "molecule": "CN(C)N1CC(C=O)CC1=O", "product": "CN(C)N1C[C-](C=O)CC1=O", "deprotonation_enthalpy_kj_per_mol": 1482}
{"substituent": "methylsulfonyl", "molecule": "CN(C)N1CC(S(C)(=O)=O)CC1=O", "product": "CN(C)N1C[C-](S(C)(=O)=O)CC1=O", "deprotonation_enthalpy_kj_per_mol": 1502}
{"substituent": "nitro", "molecule": "CN(C)N1CC([N+](=O)[O-])CC1=O", "product": "CN(C)N1C[C-]([N+](=O)[O-])CC1=O", "deprotonation_enthalpy_kj_per_mol": 1440}
{"substituent": "carbamoyl", "molecule": "CN(C)N1CC(C(N)=O)CC1=O", "product": "CN(C)N1C[C-](C(N)=O)CC1=O", "deprotonation_enthalpy_kj_per_mol": 1525}
{"substituent": "carboxy", "molecule": "CN(C)N1CC(C(=O)O)CC1=O", "product": "CN(C)N1C[C-](C(=O)O)CC1=O", "deprotonation_enthalpy_kj_per_mol": 1496}
{"substituent": "methoxycarbonyl", "molecule": "COC(=O)C1CC(=O)N(N(C)C)C1", "product": "COC(=O)[C-]1CC(=O)N(N(C)C)C1", "deprotonation_enthalpy_kj_per_mol": 1509}
{"substituent": "cyano", "molecule": "CN(C)N1CC(C#N)CC1=O", "product": "CN(C)N1C[C-](C#N)CC1=O", "deprotonation_enthalpy_kj_per_mol": 1522}

**Proton affinity**

{"substituent": "carboxy", "molecule": "CC(=O)OCOC(=O)NCC(=O)O", "product": "CC(=O)OCOC(=[OH+])NCC(=O)O", "proton_affinity_kj_per_mol": 896}
{"substituent": "trifluoromethyl", "molecule": "CC(=O)OCOC(=O)NCC(F)(F)F", "product": "CC(=O)OCOC(=[OH+])NCC(F)(F)F", "proton_affinity_kj_per_mol": 875}
{"substituent": "ethyl", "molecule": "CCCNC(=O)OCOC(C)=O", "product": "CCCNC(=[OH+])OCOC(C)=O", "proton_affinity_kj_per_mol": 909}
{"substituent": "cyano", "molecule": "CC(=O)OCOC(=O)NCC#N", "product": "CC(=O)OCOC(=[OH+])NCC#N", "proton_affinity_kj_per_mol": 865}
{"substituent": "phenyl", "molecule": "CC(=O)OCOC(=O)NCc1ccccc1", "product": "CC(=O)OCOC(=[OH+])NCc1ccccc1", "proton_affinity_kj_per_mol": 912}
{"substituent": "acetyl", "molecule": "CC(=O)CNC(=O)OCOC(C)=O", "product": "CC(=O)CNC(=[OH+])OCOC(C)=O", "proton_affinity_kj_per_mol": 900}
{"substituent": "vinyl", "molecule": "C=CCNC(=O)OCOC(C)=O", "product": "C=CCNC(=[OH+])OCOC(C)=O", "proton_affinity_kj_per_mol": 905}
{"substituent": "mercapto", "molecule": "CC(=O)OCOC(=O)NCS", "product": "CC(=O)OCOC(=[OH+])NCS", "proton_affinity_kj_per_mol": 886}